## Computed bond strengths of O=Cc1cc(F)on1 (gas phase, 298.15 K, ±1.9 kJ/mol)

bond: radicals formed | bond dissociation enthalpy (kJ/mol)
C-C: [CH]=O + Fc1c[c]no1 | 418.9
C-F: O=Cc1c[c]on1 + [F] | 541.4
C-H: O=[C]c1cc(F)on1 + [H] | 390.1
C-H: O=Cc1[c]c(F)on1 + [H] | 521.2